Conformers, calculated (isolated molecules, atoms numbered as in the SMILES, hydrogens last, ±0.1 kcal/mol):

**CP(C)[C@@H]1C(=O)N[C@H]1CC(=O)O**

conformer: shape | energy above the lowest (kcal/mol)
1: C1-P2-C4-C5 -68°; N7-C8-C9-C10 -66°; C8-C9-C10-O11 6°; C9-C10-O12-H24 -179° | 0.00
2: C1-P2-C4-C5 -177°; N7-C8-C9-C10 -66°; C8-C9-C10-O11 7°; C9-C10-O12-H24 -179° | 1.22
3: C1-P2-C4-C5 -68°; N7-C8-C9-C10 -74°; C8-C9-C10-O11 -149°; C9-C10-O12-H24 179° | 1.91
4: C1-P2-C4-C5 152°; N7-C8-C9-C10 -66°; C8-C9-C10-O11 4°; C9-C10-O12-H24 -179° | 2.09
5: C1-P2-C4-C5 -71°; N7-C8-C9-C10 178°; C8-C9-C10-O11 11°; C9-C10-O12-H24 -179° | 2.13

**CP(C)[C@@H]1C(=O)N[C@@H]1CCl**

1: C1-P2-C4-C5 23°; N7-C8-C9-Cl10 68° | 0.00
2: C1-P2-C4-C5 -172°; N7-C8-C9-Cl10 68° | 0.45
3: C1-P2-C4-C5 -61°; N7-C8-C9-Cl10 180° | 0.85
4: C1-P2-C4-C5 23°; N7-C8-C9-Cl10 177° | 1.69

**CP(C)[C@@H]1C(=O)N[C@H]1CCl**

1: C1-P2-C4-C5 -67°; N7-C8-C9-Cl10 -68° | 0.00
2: C1-P2-C4-C5 -177°; N7-C8-C9-Cl10 -68° | 1.12
3: C1-P2-C4-C5 -73°; N7-C8-C9-Cl10 173° | 1.16
4: C1-P2-C4-C5 52°; N7-C8-C9-Cl10 -68° | 2.01
5: C1-P2-C4-C5 52°; N7-C8-C9-Cl10 173° | 2.42

**CP(C)[C@@H]1C(=O)N[C@@H]1N**

1: C1-P2-C4-C5 -173°; N7-C8-N9-H19 -46° | 0.00
2: C1-P2-C4-C5 -173°; N7-C8-N9-H19 171° | 0.80
3: C1-P2-C4-C5 -76°; N7-C8-N9-H19 178° | 0.82
4: C1-P2-C4-C5 -71°; N7-C8-N9-H19 -44° | 1.63
5: C1-P2-C4-C5 25°; N7-C8-N9-H19 -151° | 1.88

**CP(C)[C@@H]1C(=O)N[C@H]1[S@@](C)=O**

1: C1-P2-C4-C5 35°; N7-C8-S9-C10 -179° | 0.00
2: C1-P2-C4-C5 155°; N7-C8-S9-C10 -178° | 2.24
3: C1-P2-C4-C5 -77°; N7-C8-S9-C10 48° | 2.29

**CP(C)[C@@H]1C(=O)N[C@H]1[S@](C)=O**

1: C1-P2-C4-C5 -67°; N7-C8-S9-C10 177° | 0.00
2: C1-P2-C4-C5 34°; N7-C8-S9-C10 54° | 1.13
3: C1-P2-C4-C5 -179°; N7-C8-S9-C10 -72° | 1.37
4: C1-P2-C4-C5 -174°; N7-C8-S9-C10 177° | 1.60
5: C1-P2-C4-C5 53°; N7-C8-S9-C10 176° | 2.57